Conformers, computed (gas phase, atoms numbered as in the SMILES, hydrogens last, from a machine-learned potential, ±0.4 kJ/mol):

OCC/C=C\C=N/Br

{"conformer": "1", "shape": "H9-O1-C2-C3 67°; O1-C2-C3-C4 -65°; C2-C3-C4-C5 96°; C4-C5-C6-N7 177°", "relative_energy_kj_per_mol": 0.00}
{"conformer": "2", "shape": "H9-O1-C2-C3 -176°; O1-C2-C3-C4 61°; C2-C3-C4-C5 120°; C4-C5-C6-N7 -179°", "relative_energy_kj_per_mol": 3.34}
{"conformer": "3", "shape": "H9-O1-C2-C3 69°; O1-C2-C3-C4 172°; C2-C3-C4-C5 110°; C4-C5-C6-N7 179°", "relative_energy_kj_per_mol": 6.00}
{"conformer": "4", "shape": "H9-O1-C2-C3 -79°; O1-C2-C3-C4 60°; C2-C3-C4-C5 101°; C4-C5-C6-N7 180°", "relative_energy_kj_per_mol": 6.06}
{"conformer": "5", "shape": "H9-O1-C2-C3 67°; O1-C2-C3-C4 -178°; C2-C3-C4-C5 -110°; C4-C5-C6-N7 -180°", "relative_energy_kj_per_mol": 6.23}

OCC/C=C/C=N/C(F)(F)F

{"conformer": "1", "shape": "H12-O1-C2-C3 59°; O1-C2-C3-C4 -67°; C2-C3-C4-C5 105°; C4-C5-C6-N7 179°; C6-N7-C8-F9 -120°", "relative_energy_kj_per_mol": 0.00}
{"conformer": "2", "shape": "H12-O1-C2-C3 -179°; O1-C2-C3-C4 -64°; C2-C3-C4-C5 124°; C4-C5-C6-N7 -179°; C6-N7-C8-F9 122°", "relative_energy_kj_per_mol": 2.64}
{"conformer": "3", "shape": "H12-O1-C2-C3 177°; O1-C2-C3-C4 -62°; C2-C3-C4-C5 -122°; C4-C5-C6-N7 -180°; C6-N7-C8-F9 -179°", "relative_energy_kj_per_mol": 3.73}
{"conformer": "4", "shape": "H12-O1-C2-C3 178°; O1-C2-C3-C4 176°; C2-C3-C4-C5 117°; C4-C5-C6-N7 180°; C6-N7-C8-F9 -179°", "relative_energy_kj_per_mol": 6.89}
{"conformer": "5", "shape": "H12-O1-C2-C3 -180°; O1-C2-C3-C4 180°; C2-C3-C4-C5 0°; C4-C5-C6-N7 180°; C6-N7-C8-F9 -60°", "relative_energy_kj_per_mol": 7.52}

OCC/C=C/C=N\C(F)(F)F

{"conformer": "1", "shape": "H12-O1-C2-C3 58°; O1-C2-C3-C4 -66°; C2-C3-C4-C5 106°; C4-C5-C6-N7 179°; C6-N7-C8-F9 -60°", "relative_energy_kj_per_mol": 0.00}
{"conformer": "2", "shape": "H12-O1-C2-C3 -74°; O1-C2-C3-C4 -61°; C2-C3-C4-C5 -126°; C4-C5-C6-N7 -180°; C6-N7-C8-F9 180°", "relative_energy_kj_per_mol": 1.58}
{"conformer": "3", "shape": "H12-O1-C2-C3 -179°; O1-C2-C3-C4 -63°; C2-C3-C4-C5 121°; C4-C5-C6-N7 -180°; C6-N7-C8-F9 -61°", "relative_energy_kj_per_mol": 2.51}
{"conformer": "4", "shape": "H12-O1-C2-C3 178°; O1-C2-C3-C4 68°; C2-C3-C4-C5 -3°; C4-C5-C6-N7 -178°; C6-N7-C8-F9 -61°", "relative_energy_kj_per_mol": 2.53}
{"conformer": "5", "shape": "H12-O1-C2-C3 176°; O1-C2-C3-C4 176°; C2-C3-C4-C5 117°; C4-C5-C6-N7 180°; C6-N7-C8-F9 -60°", "relative_energy_kj_per_mol": 2.63}

OCC/C=C\C=N\C(F)(F)F

{"conformer": "1", "shape": "H12-O1-C2-C3 68°; O1-C2-C3-C4 -65°; C2-C3-C4-C5 95°; C4-C5-C6-N7 -180°; C6-N7-C8-F9 -120°", "relative_energy_kj_per_mol": 0.00}
{"conformer": "2", "shape": "H12-O1-C2-C3 -35°; O1-C2-C3-C4 -58°; C2-C3-C4-C5 98°; C4-C5-C6-N7 -28°; C6-N7-C8-F9 122°; hydrogen bond O1-H···N7 2.06 Å", "relative_energy_kj_per_mol": 2.29}
{"conformer": "3", "shape": "H12-O1-C2-C3 178°; O1-C2-C3-C4 176°; C2-C3-C4-C5 105°; C4-C5-C6-N7 -178°; C6-N7-C8-F9 0°", "relative_energy_kj_per_mol": 4.72}
{"conformer": "4", "shape": "H12-O1-C2-C3 82°; O1-C2-C3-C4 66°; C2-C3-C4-C5 -94°; C4-C5-C6-N7 179°; C6-N7-C8-F9 121°", "relative_energy_kj_per_mol": 5.98}
{"conformer": "5", "shape": "H12-O1-C2-C3 -177°; O1-C2-C3-C4 63°; C2-C3-C4-C5 120°; C4-C5-C6-N7 -179°; C6-N7-C8-F9 -60°", "relative_energy_kj_per_mol": 6.98}

OCC/C=C/C=N\C(F)F

{"conformer": "1", "shape": "H11-O1-C2-C3 -176°; O1-C2-C3-C4 62°; C2-C3-C4-C5 122°; C4-C5-C6-N7 -179°; C6-N7-C8-F9 179°", "relative_energy_kj_per_mol": 0.00}
{"conformer": "2", "shape": "H11-O1-C2-C3 59°; O1-C2-C3-C4 -65°; C2-C3-C4-C5 109°; C4-C5-C6-N7 179°; C6-N7-C8-F9 65°", "relative_energy_kj_per_mol": 0.21}
{"conformer": "3", "shape": "H11-O1-C2-C3 178°; O1-C2-C3-C4 176°; C2-C3-C4-C5 119°; C4-C5-C6-N7 179°; C6-N7-C8-F9 63°", "relative_energy_kj_per_mol": 3.33}
{"conformer": "4", "shape": "H11-O1-C2-C3 -179°; O1-C2-C3-C4 64°; C2-C3-C4-C5 -119°; C4-C5-C6-N7 179°; C6-N7-C8-F9 66°", "relative_energy_kj_per_mol": 3.61}
{"conformer": "5", "shape": "H11-O1-C2-C3 178°; O1-C2-C3-C4 -179°; C2-C3-C4-C5 -1°; C4-C5-C6-N7 178°; C6-N7-C8-F9 63°", "relative_energy_kj_per_mol": 3.71}

OCC/C=C\C=N\C(F)F

{"conformer": "1", "shape": "H11-O1-C2-C3 -31°; O1-C2-C3-C4 -58°; C2-C3-C4-C5 98°; C4-C5-C6-N7 -28°; C6-N7-C8-F9 129°; hydrogen bond O1-H···N7 2.03 Å", "relative_energy_kj_per_mol": 0.00}
{"conformer": "2", "shape": "H11-O1-C2-C3 176°; O1-C2-C3-C4 -69°; C2-C3-C4-C5 92°; C4-C5-C6-N7 -179°; C6-N7-C8-F9 13°", "relative_energy_kj_per_mol": 0.88}
{"conformer": "3", "shape": "H11-O1-C2-C3 -177°; O1-C2-C3-C4 -173°; C2-C3-C4-C5 -112°; C4-C5-C6-N7 180°; C6-N7-C8-F9 129°", "relative_energy_kj_per_mol": 2.40}
{"conformer": "4", "shape": "H11-O1-C2-C3 -72°; O1-C2-C3-C4 -61°; C2-C3-C4-C5 -127°; C4-C5-C6-N7 180°; C6-N7-C8-F9 -128°", "relative_energy_kj_per_mol": 3.09}
{"conformer": "5", "shape": "H11-O1-C2-C3 -69°; O1-C2-C3-C4 -173°; C2-C3-C4-C5 -113°; C4-C5-C6-N7 -180°; C6-N7-C8-F9 128°", "relative_energy_kj_per_mol": 3.28}